Bonds broken and formed (calculated, isolated molecules, 298.15 K, bond dissociation enthalpies in kcal/mol, machine-learned potential, ±0.6 kcal/mol)

O=CC1CCCC1Cc1ccccc1 + Cl -> O=CC1CCCC1(Cl)Cc1ccccc1 + [H][H]; broken C-H in O=CC1CCCC1Cc1ccccc1 95.2, Cl-H in Cl 103.0; formed C-Cl in O=CC1CCCC1(Cl)Cc1ccccc1 82.6, H-H in [H][H] 104.1; ΔH 198.2 - 186.7 = 11.5 kcal/mol